**Calculated bond lengths and angles of O=C(O[C@H]1CCC[C@@H](O)SC1)C1CCCCC1 (isolated molecules, atoms numbered as in the SMILES, hydrogens last)**

bond	length (Å)
O1=C2	1.206
C2-O3	1.347
O3-C4	1.447
C4-C5	1.518
C5-C6	1.529
C6-C7	1.529
C7-C8	1.521
C8-O9	1.414
C8-S10	1.811
S10-C11	1.805
C2-C12	1.515
C12-C13	1.528
C13-C14	1.527
C14-C15	1.525
C15-C16	1.525
C16-C17	1.525
C11-C4	1.522
C17-C12	1.534

angle	value (degrees)
O1-C2-O3	123.3
O1-C2-C12	125.8
O3-C2-C12	110.9
C2-O3-C4	116.5
O3-C4-C5	104.3
O3-C4-C11	109.0
C5-C4-C11	115.8
C4-C5-C6	116.6
C5-C6-C7	113.5
C6-C7-C8	116.4
C7-C8-O9	105.6
C7-C8-S10	115.7
O9-C8-S10	112.6
C8-S10-C11	102.2